# Computed conformers (gas phase, atoms numbered as in the SMILES, hydrogens last, ±0.1 kcal/mol)

## C=Cc1cc(C#N)ccn1

{"conformer": "1", "shape": "C1-C2-C3-C4 179°", "energy_above_the_lowest_kcal_per_mol": 0.00}
{"conformer": "2", "shape": "C1-C2-C3-C4 2°", "energy_above_the_lowest_kcal_per_mol": 0.67}

## C#CNC(=O)[C@]1(N(C)C)CCS[C@H](C(C)C)O1

{"conformer": "1", "shape": "C2-N3-C4-O5 0°; N3-C4-C6-N7 -113°; C4-C6-N7-C8 -75°; S12-C13-C14-C15 -65°; C4 on C6 equatorial; N7 on C6 axial; C14 on C13 equatorial", "energy_above_the_lowest_kcal_per_mol": 0.00}
{"conformer": "2", "shape": "C2-N3-C4-O5 -1°; N3-C4-C6-N7 -112°; C4-C6-N7-C8 51°; S12-C13-C14-C15 58°", "energy_above_the_lowest_kcal_per_mol": 1.72}

## C#CNC(=O)[C@]1(N(C)C)CCS[C@@H](C(C)C)O1

{"conformer": "1", "shape": "C2-N3-C4-O5 0°; N3-C4-C6-N7 -56°; C4-C6-N7-C8 173°; S12-C13-C14-C15 179°; C4 on C6 axial; N7 on C6 equatorial; C14 on C13 equatorial", "energy_above_the_lowest_kcal_per_mol": 0.00}
{"conformer": "2", "shape": "C2-N3-C4-O5 1°; N3-C4-C6-N7 41°; C4-C6-N7-C8 66°; S12-C13-C14-C15 65°; C4 on C6 axial; N7 on C6 equatorial; C14 on C13 equatorial", "energy_above_the_lowest_kcal_per_mol": 0.54}
{"conformer": "3", "shape": "C2-N3-C4-O5 2°; N3-C4-C6-N7 41°; C4-C6-N7-C8 -169°; S12-C13-C14-C15 -180°; C4 on C6 axial; N7 on C6 equatorial; C14 on C13 equatorial", "energy_above_the_lowest_kcal_per_mol": 0.56}
{"conformer": "4", "shape": "C2-N3-C4-O5 2°; N3-C4-C6-N7 41°; C4-C6-N7-C8 -169°; S12-C13-C14-C15 -64°; C4 on C6 axial; N7 on C6 equatorial; C14 on C13 equatorial", "energy_above_the_lowest_kcal_per_mol": 0.77}
{"conformer": "5", "shape": "C2-N3-C4-O5 -4°; N3-C4-C6-N7 -96°; C4-C6-N7-C8 170°; S12-C13-C14-C15 -180°; C4 on C6 axial; N7 on C6 equatorial; C14 on C13 equatorial", "energy_above_the_lowest_kcal_per_mol": 2.29}

## CC(=O)C(=O)c1ccccc1C(N)=O

{"conformer": "1", "shape": "C1-C2-C4-O5 32°; C2-C4-C6-C7 -135°; C10-C11-C12-N13 34°; C11-C12-N13-H22 173°", "energy_above_the_lowest_kcal_per_mol": 0.00}
{"conformer": "2", "shape": "C1-C2-C4-O5 -13°; C2-C4-C6-C7 -48°; C10-C11-C12-N13 -143°; C11-C12-N13-H22 -9°; hydrogen bond N13-H···O5 1.90 Å", "energy_above_the_lowest_kcal_per_mol": 5.57}